Calculated proton affinities of CCSSCC(=O)O (gas phase, 298.15 K, machine-learned potential, ±0.02 eV)

ion formed: atom | proton affinity (eV)
- CC[SH+]SCC(=O)O: S | 8.594
- CCSSCC(O)=[OH+]: O | 8.543
- CCS[SH+]CC(=O)O: S | 8.381